# Computed electron affinities of radicals (gas phase, 298.15 K, from a machine-learned potential, ±2 kJ/mol)

| radical | anion | electron affinity (kJ/mol) |
| --- | --- | --- |
| [O]c1ccc2ccccc2c1 | [O-]c1ccc2ccccc2c1 | 232.0 |
| Oc1ccc2cccc([S])c2c1 | Oc1ccc2cccc([S-])c2c1 | 239.0 |
| [O]c1ccc2cccc(F)c2c1 | [O-]c1ccc2cccc(F)c2c1 | 245.9 |
| [O]c1ccc2cccc(S)c2c1 | [O-]c1ccc2cccc(S)c2c1 | 248.4 |
| [O]c1ccc2cccc(Cl)c2c1 | [O-]c1ccc2cccc(Cl)c2c1 | 252.4 |